Conformers of C#C[C@@]1(C)CCC[C@H](O)[C@@H]1S(=O)(=O)NCC (computed, gas phase, atoms numbered as in the SMILES, hydrogens last, ±0.1 kcal/mol)

conformer  shape                                                                                                                                                                                              relative energy (kcal/mol)
1          C7-C8-O9-H28 -72°; C8-C10-S11-O12 36°; C10-S11-N14-C15 -62°; S11-N14-C15-C16 -156°; C2 on C3 axial; C4 on C3 equatorial; O9 on C8 equatorial; S11 on C10 axial; hydrogen bond O9-H···O12 1.89 Å    0.00
2          C7-C8-O9-H28 -70°; C8-C10-S11-O12 -98°; C10-S11-N14-C15 -88°; S11-N14-C15-C16 171°; C2 on C3 axial; C4 on C3 equatorial; O9 on C8 equatorial; S11 on C10 axial; hydrogen bond O9-H···O13 1.89 Å    0.27
3          C7-C8-O9-H28 -70°; C8-C10-S11-O12 -97°; C10-S11-N14-C15 -98°; S11-N14-C15-C16 74°; C2 on C3 axial; C4 on C3 equatorial; O9 on C8 equatorial; S11 on C10 axial; hydrogen bond O9-H···O13 1.89 Å     0.52
4          C7-C8-O9-H28 -176°; C8-C10-S11-O12 -170°; C10-S11-N14-C15 102°; S11-N14-C15-C16 -74°; C2 on C3 equatorial; C4 on C3 axial; O9 on C8 axial; S11 on C10 equatorial; hydrogen bond O9-H···O13 1.89 Å  0.78
5          C7-C8-O9-H28 58°; C8-C10-S11-O12 -57°; C10-S11-N14-C15 68°; S11-N14-C15-C16 169°; C2 on C3 axial; C4 on C3 equatorial; O9 on C8 equatorial; S11 on C10 axial; hydrogen bond N14-H···O9 2.12 Å      0.99